Computed proton affinities (isolated molecules, 298.15 K, ±1.8 kJ/mol):

O=[N+]([O-])N1CCNCC1

ion formed: atom | proton affinity (kJ/mol)
O=[N+]([O-])N1CC[NH2+]CC1: N | 892
O=[N+]([O-])[NH+]1CCNCC1: N | 830

SC1C=CCC1

[SH2+]C1C=CCC1: S | 813

CCCS(=O)(=O)NCF

CCCS(=O)(=[OH+])NCF: O | 795

CC(=O)NC1CS1

CC(=[OH+])NC1CS1: O | 880

CCNC(=O)CCN

CCNC(=O)CC[NH3+]: N | 970
CCNC(=[OH+])CCN: O | 966

CNC(=O)OCO

CNC(=[OH+])OCO: O | 868
CNC(=O)[OH+]CO: O | 753

NCOCCl

[NH3+]COCCl: N | 883